Calculated proton affinities (gas phase, 298.15 K, from a machine-learned potential, ±2 kJ/mol)

OCc1cnnnc1

ion formed: atom, proton affinity (kJ/mol)
- OCc1cn[nH+]nc1: N, 903.6
- OCc1cnn[nH+]c1: N, 888.2
- [OH2+]Cc1cnnnc1: O, 713.3

CC(=O)OCC(N)CF

- CC(=O)OCC([NH3+])CF: N, 933.3

CCC(=C=O)CCCO

- CCC(=C=O)CCC[OH2+]: O, 811.7

CC(CF)CC=O

- CC(CF)CC=[OH+]: O, 821.2